Bond dissociation enthalpies (calculated, isolated molecules, 298.15 K, ±0.02 eV)

CC(=O)Nc1c[nH]c(Cl)n1:

| bond | radicals formed | bond dissociation enthalpy (eV) |
| --- | --- | --- |
| C-N | C[C]=O + [NH]c1c[nH]c(Cl)n1 | 3.579 |
| N-H | CC(=O)NC1=C[N]C(Cl)=N1 + [H] | 3.723 |
| C-C | [CH3] + O=[C]Nc1c[nH]c(Cl)n1 | 3.890 |
| N-H | CC(=O)[N]c1c[nH]c(Cl)n1 + [H] | 4.179 |
| C-H | [CH2]C(=O)Nc1c[nH]c(Cl)n1 + [H] | 4.239 |
| C-Cl | CC(=O)Nc1c[nH][c]n1 + [Cl] | 4.315 |
| C-N | CC([NH])=O + Clc1n[c]c[nH]1 | 5.145 |
| C-H | CC(=O)Nc1[c][nH]c(Cl)n1 + [H] | 5.185 |

CC(=O)Nc1c[nH]c(S(C)(=O)=O)n1:

| bond | radicals formed | bond dissociation enthalpy (eV) |
| --- | --- | --- |
| C-S | CC(=O)Nc1c[nH]c([S](=O)=O)n1 + [CH3] | 3.200 |
| C-N | C[C]=O + CS(=O)(=O)c1nc([NH])c[nH]1 | 3.662 |
| C-S | CC(=O)Nc1c[nH][c]n1 + C[S](=O)=O | 3.717 |
| C-C | [CH3] + CS(=O)(=O)c1nc(N[C]=O)c[nH]1 | 3.908 |
| N-H | CC(=O)NC1=C[N]C(S(C)(=O)=O)=N1 + [H] | 4.051 |
| C-H | [CH2]C(=O)Nc1c[nH]c(S(C)(=O)=O)n1 + [H] | 4.245 |
| N-H | CC(=O)[N]c1c[nH]c(S(C)(=O)=O)n1 + [H] | 4.264 |
| C-H | [CH2]S(=O)(=O)c1nc(NC(C)=O)c[nH]1 + [H] | 4.522 |
| C-N | CC([NH])=O + CS(=O)(=O)c1n[c]c[nH]1 | 5.144 |
| C-H | CC(=O)Nc1[c][nH]c(S(C)(=O)=O)n1 + [H] | 5.315 |

CC(=O)Nc1c[nH]c(S)n1:

| bond | radicals formed | bond dissociation enthalpy (eV) |
| --- | --- | --- |
| S-H | CC(=O)Nc1c[nH]c([S])n1 + [H] | 3.169 |
| C-N | C[C]=O + [NH]c1c[nH]c(S)n1 | 3.543 |
| N-H | CC(=O)NC1=C[N]C(S)=N1 + [H] | 3.551 |
| C-C | [CH3] + O=[C]Nc1c[nH]c(S)n1 | 3.878 |
| C-S | CC(=O)Nc1c[nH][c]n1 + [SH] | 3.991 |
| N-H | CC(=O)[N]c1c[nH]c(S)n1 + [H] | 4.114 |
| C-H | [CH2]C(=O)Nc1c[nH]c(S)n1 + [H] | 4.227 |
| C-H | CC(=O)Nc1[c][nH]c(S)n1 + [H] | 5.093 |
| C-N | CC([NH])=O + Sc1n[c]c[nH]1 | 5.135 |